# Computed bond dissociation enthalpy by substituent (gas phase, 298.15 K, ±3 kJ/mol)

substituent: molecule, product, bond dissociation enthalpy (kJ/mol)
H: CC(=O)c1cc2ccccc2[nH]1, CC(=O)c1cc2[c]cccc2[nH]1 + [H], 473.7
methylsulfonyl: CC(=O)c1cc2cccc(S(C)(=O)=O)c2[nH]1, CC(=O)c1cc2[c]ccc(S(C)(=O)=O)c2[nH]1 + [H], 474.0
vinyl: C=Cc1cccc2cc(C(C)=O)[nH]c12, C=Cc1cc[c]c2cc(C(C)=O)[nH]c12 + [H], 474.9
trifluoromethyl: CC(=O)c1cc2cccc(C(F)(F)F)c2[nH]1, CC(=O)c1cc2[c]ccc(C(F)(F)F)c2[nH]1 + [H], 475.1
fluoro: CC(=O)c1cc2cccc(F)c2[nH]1, CC(=O)c1cc2[c]ccc(F)c2[nH]1 + [H], 477.8